**Effects of one substituent (computed, gas phase, 298.15 K, from a machine-learned potential, ±0.02 eV)**

Bond dissociation enthalpy:

substituent: molecule; product; bond dissociation enthalpy (eV)
vinyl: C=CCCCCCO; [CH2]C=C + [CH2]CCCO; 3.233
acetyl: CC(=O)CCCCCO; [CH2]C(C)=O + [CH2]CCCO; 3.712
hydroxy: OCCCCCO; [CH2]O + [CH2]CCCO; 3.773
isopropyl: CC(C)CCCCCO; [CH2]C(C)C + [CH2]CCCO; 3.841
nitro: O=[N+]([O-])CCCCCO; [CH2][N+](=O)[O-] + [CH2]CCCO; 3.960

carboxy: CC(CCC(=O)O)C(=O)OO; CC(C[CH]C(=O)O)C(=O)OO + [H]; 4.112
hydroxymethyl: CC(CCCO)C(=O)OO; CC(C[CH]CO)C(=O)OO + [H]; 4.242
benzyl: CC(CCCc1ccccc1)C(=O)OO; CC(C[CH]Cc1ccccc1)C(=O)OO + [H]; 4.267
methyl: CCCC(C)C(=O)OO; C[CH]CC(C)C(=O)OO + [H]; 4.286
fluoro: CC(CCF)C(=O)OO; CC(C[CH]F)C(=O)OO + [H]; 4.329

Deprotonation enthalpy:

substituent: molecule; product; deprotonation enthalpy (eV)
methylsulfonyl: CS(=O)(=O)CNC(=O)OCC(N)=O; CS(=O)(=O)CNC(=O)O[CH-]C(N)=O; 15.496
acetoxy: CC(=O)OCNC(=O)OCC(N)=O; CC(=O)OCNC(=O)O[CH-]C(N)=O; 15.998
formyl: NC(=O)COC(=O)NCC=O; NC(=O)[CH-]OC(=O)NCC=O; 16.061
isopropyl: CC(C)CNC(=O)OCC(N)=O; CC(C)CNC(=O)O[CH-]C(N)=O; 16.188
tert-butyl: CC(C)(C)CNC(=O)OCC(N)=O; CC(C)(C)CNC(=O)O[CH-]C(N)=O; 16.198